Conformers of C#C[C@H]1C[C@H](c2ccccc2)OC1=O, computed (gas phase, atoms numbered as in the SMILES, hydrogens last, ±0.1 kcal/mol):

| conformer | shape | energy above the lowest (kcal/mol) |
| --- | --- | --- |
| 1 | C4-C5-C6-C7 -85° | 0.00 |
| 2 | C4-C5-C6-C7 -115° | 0.12 |